## Conformers (computed, gas phase, atoms numbered as in the SMILES, hydrogens last, from a machine-learned potential, ±0.1 kcal/mol)

### CCN(C)[C@@]1(C(C)=O)C[C@@H]1NC(=O)c1cnn[nH]1

conformer	shape	relative energy (kcal/mol)
1	C1-C2-N3-C4 -76°; C2-N3-C5-C6 68°; N3-C5-C6-C7 -18°; C9-C10-N11-C12 -150°; C10-N11-C12-O13 -8°	0.00
2	C1-C2-N3-C4 71°; C2-N3-C5-C6 93°; N3-C5-C6-C7 1°; C9-C10-N11-C12 162°; C10-N11-C12-O13 -8°; hydrogen bond N11-H···O8 2.04 Å	0.96
3	C1-C2-N3-C4 -55°; C2-N3-C5-C6 131°; N3-C5-C6-C7 -11°; C9-C10-N11-C12 174°; C10-N11-C12-O13 -8°; hydrogen bond N11-H···O8 2.12 Å	1.89
4	C1-C2-N3-C4 54°; C2-N3-C5-C6 -129°; N3-C5-C6-C7 5°; C9-C10-N11-C12 160°; C10-N11-C12-O13 -8°; hydrogen bond N11-H···O8 2.02 Å	2.01
5	C1-C2-N3-C4 -63°; C2-N3-C5-C6 56°; N3-C5-C6-C7 62°; C9-C10-N11-C12 80°; C10-N11-C12-O13 2°; hydrogen bond N11-H···O8 2.03 Å	3.44

### CC[C@@H](Br)CCC(C)(C)C

conformer	shape	relative energy (kcal/mol)
1	C1-C2-C3-Br4 64°; C2-C3-C5-C6 172°; C3-C5-C6-C7 -177°; C5-C6-C7-C8 -63°	0.00
2	C1-C2-C3-Br4 -68°; C2-C3-C5-C6 167°; C3-C5-C6-C7 179°; C5-C6-C7-C8 -63°	0.44
3	C1-C2-C3-Br4 68°; C2-C3-C5-C6 -55°; C3-C5-C6-C7 -175°; C5-C6-C7-C8 65°	0.52
4	C1-C2-C3-Br4 178°; C2-C3-C5-C6 -53°; C3-C5-C6-C7 -175°; C5-C6-C7-C8 -58°	0.62
5	C1-C2-C3-Br4 63°; C2-C3-C5-C6 171°; C3-C5-C6-C7 -94°; C5-C6-C7-C8 -67°	1.68